**Reaction thermochemistry (computed, gas phase, 298.15 K, machine-learned potential, ±3 kJ/mol)**

reaction,type,reaction enthalpy (kJ/mol)
COCC=C=CC1CC1 + [H][H] ⇌ COCC=C=CC(C)C,opening of the three-membered ring with hydrogen,-160
COCC=C=CC1CC1 + Cl ⇌ COCC=C(Cl)CC1CC1,addition of hydrogen chloride to the C=C bond,-111
COCC=C=CC1CC1 + [H][H] ⇌ COCCC=CC1CC1,hydrogenation of the C=C bond,-168
COCC=C=CC1CC1 + C ⇌ CC=C=CC1CC1 + COC,exchange of groups with methane,19
COCC=C=CC1CC1 + [H][H] ⇌ CCCC=C=CCOC,opening of the three-membered ring with hydrogen,-152
COCC=C=CC1CC1 + BrBr ⇌ COCC(Br)C(Br)=CC1CC1,addition of bromine to the C=C bond,-172
COCC=C=CC1CC1 + BrBr ⇌ COCC=C(Br)C(Br)C1CC1,addition of bromine to the C=C bond,-165
COCC=C=CC1CC1 + Br ⇌ COCCC(Br)=CC1CC1,addition of hydrogen bromide to the C=C bond,-126
CC(=O)c1cnc(Br)nc1 + [H][H] ⇌ CC(O)c1cnc(Br)nc1,hydrogenation of the C=O bond,-56
CC(=O)c1cnc(Br)nc1 + O ⇌ CC(O)(O)c1cnc(Br)nc1,hydration of the carbonyl group,-19
CC(=O)c1cnc(Br)nc1 + ClCl ⇌ O=C(CCl)c1cnc(Br)nc1 + Cl,chlorination of a saturated carbon,-98
CC(=O)c1cnc(Br)nc1 + Cl ⇌ CC(=O)c1cnc(Cl)nc1 + Br,exchange of bromine for chlorine,0
CC(=O)c1cnc(Br)nc1 + C ⇌ CC=O + Cc1cnc(Br)nc1,exchange of groups with methane,33
CC(=O)c1cnc(Br)nc1 + CN ⇌ CN=C(C)c1cnc(Br)nc1 + O,imine formation with methylamine,-6
CC(=O)c1cnc(Br)nc1 + C#N ⇌ CC(O)(C#N)c1cnc(Br)nc1,addition of hydrogen cyanide to the carbonyl group,-27
CC(=O)c1cnc(Br)nc1 + ClCl ⇌ CC(=O)c1cnc(Br)nc1Cl + Cl,chlorination of the aromatic ring,-112
COC=CC1CC1CC(=O)O + C ⇌ CC(=O)O + COC=CC1CC1C,exchange of groups with methane,11
COC=CC1CC1CC(=O)O + [H][H] ⇌ COC=CCCCCC(=O)O,opening of the three-membered ring with hydrogen,-142
COC=CC1CC1CC(=O)O + ClCl ⇌ COC=CC1(Cl)CC1CC(=O)O + Cl,chlorination of a saturated carbon,-122
COC=CC1CC1CC(=O)O + CO ⇌ COC=CC1CC1CC(=O)OC + O,esterification with methanol,-17
COC=CC1CC1CC(=O)O + Cl ⇌ COCC(Cl)C1CC1CC(=O)O,addition of hydrogen chloride to the C=C bond,-53
COC=CC1CC1CC(=O)O + Br ⇌ COC(Br)CC1CC1CC(=O)O,addition of hydrogen bromide to the C=C bond,-75
COC=CC1CC1CC(=O)O + Br ⇌ COCC(Br)C1CC1CC(=O)O,addition of hydrogen bromide to the C=C bond,-62
COC=CC1CC1CC(=O)O + CN ⇌ CNC(=O)CC1CC1C=COC + O,condensation of the acid with methylamine,-31
CC(C)CN=CS + ClCl ⇌ CC(C)C(Cl)N=CS + Cl,chlorination of a saturated carbon,-137
CC(C)CN=CS + ClCl ⇌ CC(CCl)CN=CS + Cl,chlorination of a saturated carbon,-123
CC(C)CN=CS + [H][H] ⇌ CC(C)CNCS,hydrogenation of the C=N bond,-80
CC(C)CN=CS + C ⇌ CCC + CCN=CS,exchange of groups with methane,21
OCc1cc2cccc(C(F)(F)F)c2[nH]1 + ClCl ⇌ OCc1cc2cc(Cl)cc(C(F)(F)F)c2[nH]1 + Cl,chlorination of the aromatic ring,-119
OCc1cc2cccc(C(F)(F)F)c2[nH]1 + O[N+](=O)[O-] ⇌ O=[N+]([O-])c1cc(C(F)(F)F)c2[nH]c(CO)cc2c1 + O,nitration of the aromatic ring with nitric acid,-131
OCc1cc2cccc(C(F)(F)F)c2[nH]1 + C ⇌ Cc1cccc2cc(CO)[nH]c12 + FC(F)F,exchange of groups with methane,26
OCc1cc2cccc(C(F)(F)F)c2[nH]1 ⇌ O=Cc1cc2cccc(C(F)(F)F)c2[nH]1 + [H][H],loss of hydrogen from the alcohol,57
OCc1cc2cccc(C(F)(F)F)c2[nH]1 + C ⇌ CO + Cc1cc2cccc(C(F)(F)F)c2[nH]1,exchange of groups with methane,19
OCc1cc2cccc(C(F)(F)F)c2[nH]1 + O[N+](=O)[O-] ⇌ O=[N+]([O-])c1ccc(C(F)(F)F)c2[nH]c(CO)cc12 + O,nitration of the aromatic ring with nitric acid,-124
OCc1cc2cccc(C(F)(F)F)c2[nH]1 + ClCl ⇌ OC(Cl)c1cc2cccc(C(F)(F)F)c2[nH]1 + Cl,chlorination of a saturated carbon,-133
OCc1cc2cccc(C(F)(F)F)c2[nH]1 + ClCl ⇌ OCc1cc2ccc(Cl)c(C(F)(F)F)c2[nH]1 + Cl,chlorination of the aromatic ring,-109
CC(=O)Nc1cc(C=O)no1 + C ⇌ C=O + CC(=O)Nc1cc(C)no1,exchange of groups with methane,29
CC(=O)Nc1cc(C=O)no1 + O ⇌ CC(=O)O + Nc1cc(C=O)no1,hydrolysis of the C(=O)-N bond,0
CC(=O)Nc1cc(C=O)no1 + [H][H] ⇌ CC(=O)Nc1cc(CO)no1,hydrogenation of the C=O bond,-75
CC(=O)Nc1cc(C=O)no1 + CN ⇌ CN=Cc1cc(NC(C)=O)on1 + O,imine formation with methylamine,-32
CC(=O)Nc1cc(C=O)no1 + OO ⇌ CC(=O)Nc1cc(C(=O)O)no1 + O,oxidation of the C(=O)-H group with hydrogen peroxide,-357
CC(=O)Nc1cc(C=O)no1 + NO ⇌ CC(=O)Nc1cc(C=NO)no1 + O,oxime formation,-63
CC(=O)Nc1cc(C=O)no1 + ClCl ⇌ O=Cc1cc(NC(=O)CCl)on1 + Cl,chlorination of a saturated carbon,-108
CC(=O)Nc1cc(C=O)no1 + ClCl ⇌ CC(=O)Nc1onc(C=O)c1Cl + Cl,chlorination of the aromatic ring,-84
O=Cc1coc(CO)n1 + CO ⇌ COC(O)c1coc(CO)n1,addition of methanol to the carbonyl group,-41
O=Cc1coc(CO)n1 ⇌ O=Cc1coc(C=O)n1 + [H][H],loss of hydrogen from the alcohol,85
O=Cc1coc(CO)n1 + O ⇌ OCc1nc(C(O)O)co1,hydration of the carbonyl group,-20
O=Cc1coc(CO)n1 + CN ⇌ CN=Cc1coc(CO)n1 + O,imine formation with methylamine,-27
O=Cc1coc(CO)n1 + C ⇌ C=O + Cc1coc(CO)n1,exchange of groups with methane,37
O=Cc1coc(CO)n1 + OO ⇌ O=C(O)c1coc(CO)n1 + O,oxidation of the C(=O)-H group with hydrogen peroxide,-361
O=Cc1coc(CO)n1 + C ⇌ CO + Cc1nc(C=O)co1,exchange of groups with methane,11
O=Cc1coc(CO)n1 + NO ⇌ OCc1nc(C=NO)co1 + O,oxime formation,-64